Computed conformers (isolated molecules, atoms numbered as in the SMILES, hydrogens last, from a machine-learned potential, ±0.4 kJ/mol):

**C=CCN(C)c1ccsc1**

conformer: shape | relative energy (kJ/mol)
- 1: C1-C2-C3-N4 119°; C2-C3-N4-C5 -67°; C3-N4-C6-C7 42° | 0.0
- 2: C1-C2-C3-N4 1°; C2-C3-N4-C5 118°; C3-N4-C6-C7 33° | 3.2
- 3: C1-C2-C3-N4 122°; C2-C3-N4-C5 -67°; C3-N4-C6-C7 -165° | 3.6
- 4: C1-C2-C3-N4 3°; C2-C3-N4-C5 -132°; C3-N4-C6-C7 162° | 5.3
- 5: C1-C2-C3-N4 -135°; C2-C3-N4-C5 -132°; C3-N4-C6-C7 -32° | 6.4

**CC[P@](C)[C@H]1CC[C@@H](SCNC)c2nccnc21**

- 1: C1-C2-P3-C4 -76°; C2-P3-C5-C6 147°; C7-C8-S9-C10 -177°; C8-S9-C10-N11 51°; S9-C10-N11-C12 55° | 0.0
- 2: C1-C2-P3-C4 -149°; C2-P3-C5-C6 157°; C7-C8-S9-C10 180°; C8-S9-C10-N11 53°; S9-C10-N11-C12 55° | 6.1
- 3: C1-C2-P3-C4 -76°; C2-P3-C5-C6 -90°; C7-C8-S9-C10 -167°; C8-S9-C10-N11 -129°; S9-C10-N11-C12 65° | 8.5
- 4: C1-C2-P3-C4 179°; C2-P3-C5-C6 -100°; C7-C8-S9-C10 -167°; C8-S9-C10-N11 -126°; S9-C10-N11-C12 66° | 10.7
- 5: C1-C2-P3-C4 173°; C2-P3-C5-C6 39°; C7-C8-S9-C10 169°; C8-S9-C10-N11 -87°; S9-C10-N11-C12 -80° | 15.3

**CC[P@](C)[C@@H]1CC[C@H](SCNC)c2nccnc21**

- 1: C1-C2-P3-C4 167°; C2-P3-C5-C6 -170°; C7-C8-S9-C10 164°; C8-S9-C10-N11 -96°; S9-C10-N11-C12 62° | 0.0
- 2: C1-C2-P3-C4 -160°; C2-P3-C5-C6 -60°; C7-C8-S9-C10 144°; C8-S9-C10-N11 84°; S9-C10-N11-C12 63°; hydrogen bond N11-H···N14 2.18 Å | 2.1
- 3: C1-C2-P3-C4 -69°; C2-P3-C5-C6 -48°; C7-C8-S9-C10 157°; C8-S9-C10-N11 -65°; S9-C10-N11-C12 -78° | 4.3
- 4: C1-C2-P3-C4 169°; C2-P3-C5-C6 -171°; C7-C8-S9-C10 61°; C8-S9-C10-N11 58°; S9-C10-N11-C12 177° | 7.1
- 5: C1-C2-P3-C4 -78°; C2-P3-C5-C6 -168°; C7-C8-S9-C10 66°; C8-S9-C10-N11 59°; S9-C10-N11-C12 176° | 9.5

**CC[P@](C)[C@@H]1CC[C@@H](SCNC)c2nccnc21**

- 1: C1-C2-P3-C4 -65°; C2-P3-C5-C6 -61°; C7-C8-S9-C10 -142°; C8-S9-C10-N11 -76°; S9-C10-N11-C12 -62°; hydrogen bond N11-H···N14 2.21 Å | 0.0
- 2: C1-C2-P3-C4 -69°; C2-P3-C5-C6 -152°; C7-C8-S9-C10 -97°; C8-S9-C10-N11 -72°; S9-C10-N11-C12 -57° | 7.7
- 3: C1-C2-P3-C4 51°; C2-P3-C5-C6 -53°; C7-C8-S9-C10 -147°; C8-S9-C10-N11 -87°; S9-C10-N11-C12 -64°; hydrogen bond N11-H···N14 2.17 Å | 8.7
- 4: C1-C2-P3-C4 -70°; C2-P3-C5-C6 -153°; C7-C8-S9-C10 -85°; C8-S9-C10-N11 -97°; S9-C10-N11-C12 59° | 9.8
- 5: C1-C2-P3-C4 -68°; C2-P3-C5-C6 -67°; C7-C8-S9-C10 -177°; C8-S9-C10-N11 53°; S9-C10-N11-C12 165° | 12.4

**CC[C@H]1CCN(C(F)(F)F)C(=O)C1**

- 1: C1-C2-C3-C4 177°; C5-N6-C7-F8 30° | 0.0
- 2: C1-C2-C3-C4 59°; C5-N6-C7-F8 -28° | 2.2
- 3: C1-C2-C3-C4 -59°; C5-N6-C7-F8 -89° | 3.7
- 4: C1-C2-C3-C4 60°; C5-N6-C7-F8 -154° | 8.6
- 5: C1-C2-C3-C4 -70°; C5-N6-C7-F8 -139° | 11.7

**C=CCO/C=C/Oc1ccccc1**

- 1: C1-C2-C3-O4 136°; C2-C3-O4-C5 -72°; C3-O4-C5-C6 -5°; C5-C6-O7-C8 -135°; C6-O7-C8-C9 16° | 0.0
- 2: C1-C2-C3-O4 -1°; C2-C3-O4-C5 180°; C3-O4-C5-C6 -2°; C5-C6-O7-C8 -133°; C6-O7-C8-C9 -164° | 0.3
- 3: C1-C2-C3-O4 -126°; C2-C3-O4-C5 179°; C3-O4-C5-C6 150°; C5-C6-O7-C8 137°; C6-O7-C8-C9 -15° | 7.1
- 4: C1-C2-C3-O4 0°; C2-C3-O4-C5 -180°; C3-O4-C5-C6 1°; C5-C6-O7-C8 -1°; C6-O7-C8-C9 -86° | 10.1